Bond lengths and angles, computed (gas phase, atoms numbered as in the SMILES, hydrogens last):

C#CCCO[SiH2]C#C:

| bond | length (Å) |
| --- | --- |
| C1#C2 | 1.205 |
| C2-C3 | 1.460 |
| C3-C4 | 1.520 |
| C4-O5 | 1.419 |
| O5-Si6 | 1.631 |
| Si6-C7 | 1.826 |
| C7#C8 | 1.213 |
| C1-H9 | 1.061 |
| C3-H10 | 1.090 |
| C3-H11 | 1.090 |
| C4-H12 | 1.093 |
| C4-H13 | 1.092 |
| Si6-H14 | 1.465 |
| Si6-H15 | 1.474 |
| C8-H16 | 1.063 |

| angle | value (degrees) |
| --- | --- |
| C1-C2-C3 | 178.3 |
| C2-C3-C4 | 111.3 |
| C3-C4-O5 | 107.9 |
| C4-O5-Si6 | 122.6 |
| O5-Si6-C7 | 110.5 |
| Si6-C7-C8 | 179.0 |

C#CCCO[SiH2]C(N)=O:

| bond | length (Å) |
| --- | --- |
| C1#C2 | 1.206 |
| C2-C3 | 1.462 |
| C3-C4 | 1.520 |
| C4-O5 | 1.416 |
| O5-Si6 | 1.643 |
| Si6-C7 | 1.900 |
| C7-N8 | 1.354 |
| C7=O9 | 1.226 |
| C1-H10 | 1.062 |
| C3-H11 | 1.091 |
| C3-H12 | 1.090 |
| C4-H13 | 1.091 |
| C4-H14 | 1.095 |
| Si6-H15 | 1.474 |
| Si6-H16 | 1.467 |
| N8-H17 | 1.007 |
| N8-H18 | 1.007 |

| angle | value (degrees) |
| --- | --- |
| C1-C2-C3 | 179.5 |
| C2-C3-C4 | 112.7 |
| C3-C4-O5 | 109.0 |
| C4-O5-Si6 | 122.2 |
| O5-Si6-C7 | 112.2 |
| Si6-C7-N8 | 120.2 |
| Si6-C7-O9 | 116.7 |
| N8-C7-O9 | 123.1 |

C#CCCO[SiH2]C1CC1:

| bond | length (Å) |
| --- | --- |
| C1#C2 | 1.205 |
| C2-C3 | 1.460 |
| C3-C4 | 1.525 |
| C4-O5 | 1.416 |
| O5-Si6 | 1.641 |
| Si6-C7 | 1.841 |
| C7-C8 | 1.518 |
| C8-C9 | 1.491 |
| C9-C7 | 1.518 |
| C1-H10 | 1.061 |
| C3-H11 | 1.090 |
| C3-H12 | 1.091 |
| C4-H13 | 1.089 |
| C4-H14 | 1.095 |
| Si6-H15 | 1.471 |
| Si6-H16 | 1.483 |
| C7-H17 | 1.083 |
| C8-H18 | 1.080 |
| C8-H19 | 1.081 |
| C9-H20 | 1.081 |
| C9-H21 | 1.079 |

| angle | value (degrees) |
| --- | --- |
| C1-C2-C3 | 177.8 |
| C2-C3-C4 | 111.2 |
| C3-C4-O5 | 110.3 |
| C4-O5-Si6 | 121.6 |
| O5-Si6-C7 | 113.4 |
| Si6-C7-C8 | 119.3 |
| Si6-C7-C9 | 118.0 |
| C8-C7-C9 | 58.8 |
| C7-C8-C9 | 60.6 |
| C8-C9-C7 | 60.6 |